Heats of reaction (calculated, gas phase, 298.15 K, from a machine-learned potential, ±0.7 kcal/mol):

reaction: type, reaction enthalpy (kcal/mol)
- Brc1cccnc1C1CC1 + [H][H] (hydrogen) ⇌ CCCc1ncccc1Br: opening of the three-membered ring with hydrogen, -34.8
- Brc1cccnc1C1CC1 + O[N+](=O)[O-] (nitric acid) ⇌ O=[N+]([O-])c1ccc(Br)c(C2CC2)n1 + O (water): nitration of the aromatic ring with nitric acid, -28.8
- CC(=O)OCC(=O)N(C)CCc1ccccc1 + ClCl (chlorine) ⇌ CC(=O)OCC(=O)N(C)CC(Cl)c1ccccc1 + Cl (hydrogen chloride): chlorination of a saturated carbon, -29.2
- CC(=O)OCC(=O)N(C)CCc1ccccc1 + ClCl (chlorine) ⇌ CC(=O)OCC(=O)N(C)CCc1cccc(Cl)c1 + Cl (hydrogen chloride): chlorination of the aromatic ring, -28.7
- FC(F)(F)C1CCN=N1 + C (methane) ⇌ CC1CCN=N1 + FC(F)F (fluoroform): exchange of groups with methane, 4.8
- FC(F)(F)C1CCN=N1 + ClCl (chlorine) ⇌ FC(F)(F)C1(Cl)CCN=N1 + Cl (hydrogen chloride): chlorination of a saturated carbon, -25.9